**Conformers, computed (isolated molecules, atoms numbered as in the SMILES, hydrogens last, ±0.004 eV)**

N#C[C@H](N)C(=O)OCC=O:

conformer	shape	ΔE (eV)
1	C2-C3-N4-H12 -62°; C2-C3-C5-O6 126°; C3-C5-O7-C8 -172°; C5-O7-C8-C9 74°; O7-C8-C9-O10 -2°	0.000
2	C2-C3-N4-H12 -67°; C2-C3-C5-O6 -137°; C3-C5-O7-C8 167°; C5-O7-C8-C9 -74°; O7-C8-C9-O10 0°	0.034
3	C2-C3-N4-H12 47°; C2-C3-C5-O6 100°; C3-C5-O7-C8 176°; C5-O7-C8-C9 -70°; O7-C8-C9-O10 178°	0.036
4	C2-C3-N4-H12 -174°; C2-C3-C5-O6 139°; C3-C5-O7-C8 175°; C5-O7-C8-C9 -72°; O7-C8-C9-O10 3°	0.045
5	C2-C3-N4-H12 48°; C2-C3-C5-O6 98°; C3-C5-O7-C8 176°; C5-O7-C8-C9 172°; O7-C8-C9-O10 -3°	0.093

N#C[C@H](N)C(=O)OCS:

conformer	shape	ΔE (eV)
1	C2-C3-N4-H11 -75°; C2-C3-C5-O6 103°; C3-C5-O7-C8 177°; C5-O7-C8-S9 79°; O7-C8-S9-H15 -80°	0.000
2	C2-C3-N4-H11 -62°; C2-C3-C5-O6 126°; C3-C5-O7-C8 -178°; C5-O7-C8-S9 77°; O7-C8-S9-H15 -81°	0.014
3	C2-C3-N4-H11 59°; C2-C3-C5-O6 -106°; C3-C5-O7-C8 180°; C5-O7-C8-S9 -78°; O7-C8-S9-H15 80°	0.048
4	C2-C3-N4-H11 46°; C2-C3-C5-O6 100°; C3-C5-O7-C8 175°; C5-O7-C8-S9 175°; O7-C8-S9-H15 74°	0.085
5	C2-C3-N4-H11 45°; C2-C3-C5-O6 98°; C3-C5-O7-C8 176°; C5-O7-C8-S9 -176°; O7-C8-S9-H15 -76°	0.097

N#CCOC(=O)[C@H](N)Br:

conformer	shape	ΔE (eV)
1	C2-C3-O4-C5 -81°; C3-O4-C5-O6 4°; O4-C5-C7-N8 -153°; C5-C7-N8-H13 -45°	0.000
2	C2-C3-O4-C5 -178°; C3-O4-C5-O6 4°; O4-C5-C7-N8 -152°; C5-C7-N8-H13 -46°	0.005
3	C2-C3-O4-C5 78°; C3-O4-C5-O6 4°; O4-C5-C7-N8 -152°; C5-C7-N8-H13 -46°	0.013
4	C2-C3-O4-C5 177°; C3-O4-C5-O6 -2°; O4-C5-C7-N8 40°; C5-C7-N8-H13 -55°	0.044
5	C2-C3-O4-C5 79°; C3-O4-C5-O6 -2°; O4-C5-C7-N8 41°; C5-C7-N8-H13 -55°	0.051

N#CCOC(=O)[C@H](N)C(F)(F)F:

conformer	shape	ΔE (eV)
1	C2-C3-O4-C5 -80°; C3-O4-C5-O6 1°; O4-C5-C7-N8 -150°; C5-C7-N8-H16 -49°; C5-C7-C9-F10 -61°	0.000
2	C2-C3-O4-C5 -178°; C3-O4-C5-O6 2°; O4-C5-C7-N8 -145°; C5-C7-N8-H16 -52°; C5-C7-C9-F10 -59°	0.001
3	C2-C3-O4-C5 -77°; C3-O4-C5-O6 1°; O4-C5-C7-N8 -150°; C5-C7-N8-H16 75°; C5-C7-C9-F10 70°	0.015
4	C2-C3-O4-C5 -178°; C3-O4-C5-O6 3°; O4-C5-C7-N8 -149°; C5-C7-N8-H16 -44°; C5-C7-C9-F10 70°	0.035
5	C2-C3-O4-C5 -79°; C3-O4-C5-O6 1°; O4-C5-C7-N8 43°; C5-C7-N8-H16 176°; C5-C7-C9-F10 68°	0.046

N#CCOC(=O)[C@H](N)C1CC1:

conformer	shape	ΔE (eV)
1	C2-C3-O4-C5 78°; C3-O4-C5-O6 3°; O4-C5-C7-N8 -164°; C5-C7-N8-H15 80°; C5-C7-C9-C10 161°	0.000
2	C2-C3-O4-C5 179°; C3-O4-C5-O6 2°; O4-C5-C7-N8 -166°; C5-C7-N8-H15 82°; C5-C7-C9-C10 160°	0.006
3	C2-C3-O4-C5 180°; C3-O4-C5-O6 2°; O4-C5-C7-N8 -146°; C5-C7-N8-H15 -164°; C5-C7-C9-C10 -85°	0.011
4	C2-C3-O4-C5 -79°; C3-O4-C5-O6 0°; O4-C5-C7-N8 -150°; C5-C7-N8-H15 61°; C5-C7-C9-C10 -153°	0.020
5	C2-C3-O4-C5 -78°; C3-O4-C5-O6 0°; O4-C5-C7-N8 -144°; C5-C7-N8-H15 59°; C5-C7-C9-C10 -26°	0.035

N#CCOC(=O)C(N)N:

conformer	shape	ΔE (eV)
1	C2-C3-O4-C5 78°; C3-O4-C5-O6 3°; O4-C5-C7-N8 90°; C5-C7-N8-H13 52°; C5-C7-N9-H15 -166°	0.000
2	C2-C3-O4-C5 -79°; C3-O4-C5-O6 0°; O4-C5-C7-N8 59°; C5-C7-N8-H13 179°; C5-C7-N9-H15 61°	0.024
3	C2-C3-O4-C5 177°; C3-O4-C5-O6 0°; O4-C5-C7-N8 92°; C5-C7-N8-H13 51°; C5-C7-N9-H15 -167°	0.025
4	C2-C3-O4-C5 -180°; C3-O4-C5-O6 -2°; O4-C5-C7-N8 -58°; C5-C7-N8-H13 -179°; C5-C7-N9-H15 56°	0.027
5	C2-C3-O4-C5 -78°; C3-O4-C5-O6 -2°; O4-C5-C7-N8 -178°; C5-C7-N8-H13 57°; C5-C7-N9-H15 60°	0.043